Conformers of OC(O)(c1cncc(CSc2ncn[nH]2)c1)c1conn1 (calculated, gas phase, atoms numbered as in the SMILES, hydrogens last, from a machine-learned potential, ±0.4 kJ/mol):

conformer: shape, ΔE (kJ/mol)
- 1: H22-O1-C2-O3 62°; O1-C2-O3-H23 67°; O1-C2-C4-C5 173°; C7-C8-C9-S10 81°; C8-C9-S10-C11 50°; hydrogen bond O3-H···N14 2.08 Å, 0.0
- 2: H22-O1-C2-O3 -71°; O1-C2-O3-H23 -52°; O1-C2-C4-C5 146°; C7-C8-C9-S10 71°; C8-C9-S10-C11 53°, 5.6
- 3: H22-O1-C2-O3 65°; O1-C2-O3-H23 63°; O1-C2-C4-C5 129°; C7-C8-C9-S10 74°; C8-C9-S10-C11 61°, 9.1
- 4: H22-O1-C2-O3 -60°; O1-C2-O3-H23 -64°; O1-C2-C4-C5 29°; C7-C8-C9-S10 84°; C8-C9-S10-C11 72°, 10.9
- 5: H22-O1-C2-O3 68°; O1-C2-O3-H23 55°; O1-C2-C4-C5 -155°; C7-C8-C9-S10 77°; C8-C9-S10-C11 66°, 11.4